Isomers, computed (isolated molecules, 298.15 K, ±0.01 eV)

C4H5N5O2:

| isomer | relative enthalpy (eV) |
| --- | --- |
| CC(=O)c1nnn(/C=N\O)n1 | 0.003 |
| CC(=O)c1nnn(/C=N/O)n1 | 0.000 |

C14H17NS:

| isomer | relative enthalpy (eV) |
| --- | --- |
| C=C[C@H](S/C=C\c1ccc(N)cc1)C(=C)C | 0.018 |
| C=C[C@H](S/C=C/c1ccc(N)cc1)C(=C)C | 0.000 |